Conformers (computed, gas phase, atoms numbered as in the SMILES, hydrogens last, from a machine-learned potential, ±0.4 kJ/mol):

C[C@H]1[C@@H](CCO)[C@H]2[C@@H]1C[C@H](C)SC[C@@H]2C:

conformer: shape | relative energy (kJ/mol)
1: C2-C3-C4-C5 173°; C3-C4-C5-O6 66°; C4-C5-O6-H25 -73° | 0.0
2: C2-C3-C4-C5 177°; C3-C4-C5-O6 -177°; C4-C5-O6-H25 -60° | 0.2
3: C2-C3-C4-C5 -72°; C3-C4-C5-O6 -65°; C4-C5-O6-H25 177° | 0.8
4: C2-C3-C4-C5 -72°; C3-C4-C5-O6 179°; C4-C5-O6-H25 -180° | 1.8
5: C2-C3-C4-C5 -72°; C3-C4-C5-O6 -179°; C4-C5-O6-H25 -59° | 2.2

C#CC[C@](N)(O)Br:

1: C2-C3-C4-N5 172°; C3-C4-N5-H11 -176°; C3-C4-O6-H13 -52° | 0.0
2: C2-C3-C4-N5 55°; C3-C4-N5-H11 71°; C3-C4-O6-H13 166° | 7.2
3: C2-C3-C4-N5 -55°; C3-C4-N5-H11 47°; C3-C4-O6-H13 99° | 8.3
4: C2-C3-C4-N5 -52°; C3-C4-N5-H11 -54°; C3-C4-O6-H13 172° | 8.7
5: C2-C3-C4-N5 64°; C3-C4-N5-H11 -178°; C3-C4-O6-H13 -62° | 8.8

C=C/C=C(/C(=O)CN)[Si](C)(C)C:

1: C1-C2-C3-C4 179°; C3-C4-C5-O6 131°; C4-C5-C7-N8 175°; C5-C7-N8-H19 -66°; C3-C4-Si9-C10 171° | 0.0
2: C1-C2-C3-C4 -179°; C3-C4-C5-O6 -131°; C4-C5-C7-N8 -167°; C5-C7-N8-H19 -146°; C3-C4-Si9-C10 -51° | 2.3
3: C1-C2-C3-C4 -179°; C3-C4-C5-O6 -36°; C4-C5-C7-N8 -161°; C5-C7-N8-H19 -48°; C3-C4-Si9-C10 56° | 9.5

C=C/C=C(\C(=O)CN)[Si](C)(C)C:

1: C1-C2-C3-C4 -179°; C3-C4-C5-O6 -110°; C4-C5-C7-N8 179°; C5-C7-N8-H19 58°; C3-C4-Si9-C10 -12° | 0.0
2: C1-C2-C3-C4 179°; C3-C4-C5-O6 52°; C4-C5-C7-N8 -168°; C5-C7-N8-H19 -142°; C3-C4-Si9-C10 -139° | 5.8
3: C1-C2-C3-C4 36°; C3-C4-C5-O6 -118°; C4-C5-C7-N8 -172°; C5-C7-N8-H19 68°; C3-C4-Si9-C10 -133° | 6.4
4: C1-C2-C3-C4 177°; C3-C4-C5-O6 87°; C4-C5-C7-N8 -4°; C5-C7-N8-H19 -177°; C3-C4-Si9-C10 -72° | 11.3

CSc1cc(NC[C@H]2CC[C@@H](O)c3cncnc32)ccc1O:

1: C1-S2-C3-C4 -92°; C4-C5-N6-C7 -50°; C5-N6-C7-C8 145°; N6-C7-C8-C9 -67°; C10-C11-O12-H36 73° | 0.0
2: C1-S2-C3-C4 -96°; C4-C5-N6-C7 167°; C5-N6-C7-C8 171°; N6-C7-C8-C9 -71°; C10-C11-O12-H36 68° | 6.6
3: C1-S2-C3-C4 -93°; C4-C5-N6-C7 16°; C5-N6-C7-C8 179°; N6-C7-C8-C9 66°; C10-C11-O12-H36 -61° | 8.5
4: C1-S2-C3-C4 -93°; C4-C5-N6-C7 -29°; C5-N6-C7-C8 -61°; N6-C7-C8-C9 168°; C10-C11-O12-H36 -63° | 8.8

C=C[C@H](F)C[C@@H]([SiH3])C=C:

1: C1-C2-C3-F4 -125°; C2-C3-C5-C6 -67°; C3-C5-C6-Si7 175°; C5-C6-C8-C9 132° | 0.0
2: C1-C2-C3-F4 7°; C2-C3-C5-C6 -61°; C3-C5-C6-Si7 -179°; C5-C6-C8-C9 133° | 2.9
3: C1-C2-C3-F4 -123°; C2-C3-C5-C6 176°; C3-C5-C6-Si7 67°; C5-C6-C8-C9 -16° | 3.7
4: C1-C2-C3-F4 3°; C2-C3-C5-C6 180°; C3-C5-C6-Si7 68°; C5-C6-C8-C9 -16° | 3.9
5: C1-C2-C3-F4 2°; C2-C3-C5-C6 56°; C3-C5-C6-Si7 64°; C5-C6-C8-C9 -14° | 4.2